Enthalpies of isomers, computed (gas phase, 298.15 K):

C12H18O2S (±0.2 kcal/mol)

isomer,relative enthalpy (kcal/mol)
O=C([C@@H]1CCOC1)[C@H]1[C@@H]2CCCCS[C@@H]21,0.0
O=C([C@@H]1CCOC1)[C@@H]1[C@H]2CCCCS[C@H]21,0.6
O=C([C@@H]1CCOC1)[C@@H]1[C@@H]2CCCCS[C@@H]21,5.6
O=C([C@@H]1CCOC1)[C@@H]1[C@@H]2CCCCS[C@H]21,10.9

C6H11NO3 (±0.2 kcal/mol)

isomer,relative enthalpy (kcal/mol)
CCC(=O)O/N=C\COC,0.0
CCC(=O)O/N=C/COC,0.5

C14H19BN3O3P (±0.9 kcal/mol)

isomer,relative enthalpy (kcal/mol)
C[P@@](COc1ncc[nH]1)[C@@H]1c2cnccc2CC[C@@H]1B(O)O,0.0
COc1nnc(NCc2ccccc2)c(B(O)O)c1P(C)C,21.4

C8H17N3OSi (±0.6 kcal/mol)

isomer,relative enthalpy (kcal/mol)
CC(=O)N[C@@](N)(C#N)C[Si](C)(C)C,0.0
CNC[Si](C)(C)c1nc[nH]c1OC,33.7
CC(C)(C)C[Si](C)(C)c1nnon1,60.9

C5H8ClNO2 (±0.19 kcal/mol)

isomer,relative enthalpy (kcal/mol)
NC(=O)/C=C(\O)CCCl,0.0
NC(=O)/C=C(/O)CCCl,9.1

C4H9BO5S (±0.2 kcal/mol)

isomer,relative enthalpy (kcal/mol)
CS(=O)(=O)[C@@H](O)/C=C\B(O)O,0.0
CS(=O)(=O)[C@@H](O)/C=C/B(O)O,2.7

C10H17N5O4S (±0.3 kcal/mol)

isomer,relative enthalpy (kcal/mol)
O=S(=O)(C[C@@H](O)N1CC[C@H]2NCCC[C@H]21)c1nnno1,0.0
O=S(=O)(C[C@@H](O)N1CC[C@@H]2NCCC[C@H]21)c1nnno1,2.3
O=S(=O)(C[C@@H](O)N1CC[C@@H]2NCCC[C@@H]21)c1nnno1,4.7
O=S(=O)(C[C@@H](O)N1CC[C@H]2NCCC[C@@H]21)c1nnno1,4.8

C9H8F2 (±0.2 kcal/mol)

isomer,relative enthalpy (kcal/mol)
C#C/C=C/C=C/C=C/C(F)F,0.0
C#C/C=C/C=C\C=C\C(F)F,1.6
C#C/C=C/C=C/C=C\C(F)F,2.0
C#C/C=C/C=C\C=C/C(F)F,3.8